Calculated bonds broken and formed (isolated molecules, 298.15 K, bond dissociation enthalpies in kJ/mol, ±3 kJ/mol)

O=C(Nc1ccccn1)Nc1c[nH]nn1 + O -> O=C(O)Nc1ccccn1 + Nc1c[nH]nn1
Broken: C-N in O=C(Nc1ccccn1)Nc1c[nH]nn1 364, O-H in O 496
Formed: C-O in O=C(O)Nc1ccccn1 458, N-H in Nc1c[nH]nn1 376
ΔH = 860 - 834 = 26 kJ/mol